# Conformers, calculated (isolated molecules, atoms numbered as in the SMILES, hydrogens last, from a machine-learned potential, ±0.4 kJ/mol)

## NC[C@@H]1C[C@@H](C(F)(F)F)OC1=O

| conformer | shape | relative energy (kJ/mol) |
| --- | --- | --- |
| 1 | H13-N1-C2-C3 80°; N1-C2-C3-C4 61°; C4-C5-C6-F7 -65° | 0.00 |
| 2 | H13-N1-C2-C3 -162°; N1-C2-C3-C4 57°; C4-C5-C6-F7 180° | 4.31 |
| 3 | H13-N1-C2-C3 178°; N1-C2-C3-C4 -172°; C4-C5-C6-F7 176° | 5.67 |
| 4 | H13-N1-C2-C3 -53°; N1-C2-C3-C4 -177°; C4-C5-C6-F7 -65° | 7.03 |
| 5 | H13-N1-C2-C3 173°; N1-C2-C3-C4 -61°; C4-C5-C6-F7 175° | 7.50 |

## NC[C@@H]1C[C@H](C(F)(F)F)OC1=O

| conformer | shape | relative energy (kJ/mol) |
| --- | --- | --- |
| 1 | H13-N1-C2-C3 -163°; N1-C2-C3-C4 61°; C4-C5-C6-F7 -180° | 0.00 |
| 2 | H13-N1-C2-C3 176°; N1-C2-C3-C4 -172°; C4-C5-C6-F7 -57° | 2.95 |
| 3 | H13-N1-C2-C3 -61°; N1-C2-C3-C4 62°; C4-C5-C6-F7 -58° | 5.58 |
| 4 | H13-N1-C2-C3 64°; N1-C2-C3-C4 -177°; C4-C5-C6-F7 -179° | 5.68 |
| 5 | H13-N1-C2-C3 -72°; N1-C2-C3-C4 -62°; C4-C5-C6-F7 -179° | 6.43 |

## NC[C@@H]1C[C@H](C(N)=O)C(=O)O1

| conformer | shape | relative energy (kJ/mol) |
| --- | --- | --- |
| 1 | H12-N1-C2-C3 176°; N1-C2-C3-C4 -178°; C4-C5-C6-N7 -163°; C5-C6-N7-H20 21°; hydrogen bond N7-H···O10 2.05 Å | 0.00 |
| 2 | H12-N1-C2-C3 71°; N1-C2-C3-C4 58°; C4-C5-C6-N7 -158°; C5-C6-N7-H20 176°; hydrogen bond N7-H···O10 2.02 Å | 0.47 |
| 3 | H12-N1-C2-C3 -56°; N1-C2-C3-C4 177°; C4-C5-C6-N7 -162°; C5-C6-N7-H20 175°; hydrogen bond N7-H···O10 2.04 Å | 1.71 |
| 4 | H12-N1-C2-C3 -65°; N1-C2-C3-C4 59°; C4-C5-C6-N7 -163°; C5-C6-N7-H20 20°; hydrogen bond N7-H···O10 2.05 Å | 2.05 |